Proton affinities of CSCNC(=O)C(N)C1CO1, calculated (isolated molecules, 298.15 K, ±2 kJ/mol)

ion formed: atom, proton affinity (kJ/mol)
CSCNC(=O)C([NH3+])C1CO1: N, 919
CSCNC(=[OH+])C(N)C1CO1: O, 914
C[SH+]CNC(=O)C(N)C1CO1: S, 844